# Calculated enthalpies of homolysis (gas phase, 298.15 K, ±0.6 kcal/mol)

## c1cnc(CCCc2ncco2)cn1

| bond | radicals formed | enthalpy of homolysis (kcal/mol) |
| --- | --- | --- |
| C-C | [CH2]Cc1cnccn1 + [CH2]c1ncco1 | 79.9 |
| C-C | [CH2]c1cnccn1 + [CH2]Cc1ncco1 | 80.8 |
| C-H | [CH](CCc1cnccn1)c1ncco1 + [H] | 88.4 |
| C-H | [CH](CCc1ncco1)c1cnccn1 + [H] | 89.2 |
| C-H | [CH](Cc1cnccn1)Cc1ncco1 + [H] | 100.0 |
| C-C | [c]1cnccn1 + [CH2]CCc1ncco1 | 101.1 |
| C-H | [c]1cncc(CCCc2ncco2)n1 + [H] | 107.0 |
| C-H | [c]1cnc(CCCc2ncco2)cn1 + [H] | 107.5 |
| C-H | [c]1nccnc1CCCc1ncco1 + [H] | 107.7 |
| C-C | [CH2]CCc1cnccn1 + [c]1ncco1 | 114.1 |
| C-H | [c]1coc(CCCc2cnccn2)n1 + [H] | 119.1 |
| C-H | [c]1cnc(CCCc2cnccn2)o1 + [H] | 121.2 |

## c1cnc(COC2CCCN2)cn1

| bond | radicals formed | enthalpy of homolysis (kcal/mol) |
| --- | --- | --- |
| C-O | [CH2]c1cnccn1 + [O]C1CCCN1 | 73.5 |
| C-H | [CH](OC1CCCN1)c1cnccn1 + [H] | 82.9 |
| C-O | [O]Cc1cnccn1 + [CH]1CCCN1 | 85.2 |
| C-H | [CH]1CCC(OCc2cnccn2)N1 + [H] | 92.3 |
| C-H | c1cnc(CO[C]2CCCN2)cn1 + [H] | 95.0 |
| C-C | [c]1cnccn1 + [CH2]OC1CCCN1 | 95.7 |
| N-H | c1cnc(COC2CCC[N]2)cn1 + [H] | 96.2 |
| C-H | [CH]1CNC(OCc2cnccn2)C1 + [H] | 98.2 |
| C-H | [CH]1CCNC1OCc1cnccn1 + [H] | 99.4 |
| C-H | [c]1cncc(COC2CCCN2)n1 + [H] | 107.2 |
| C-H | [c]1cnc(COC2CCCN2)cn1 + [H] | 107.6 |
| C-H | [c]1nccnc1COC1CCCN1 + [H] | 108.3 |